Enthalpies of isomers (calculated, isolated molecules, 298.15 K, from a machine-learned potential, ±0.3 kcal/mol):

C11H10N2O2:

isomer	enthalpy above the lowest of these (kcal/mol)
N#Cc1ccc([C@@H]2C(=O)OC[C@H]2N)cc1	0.0
N#Cc1ccc([C@@H]2C(=O)OC[C@@H]2N)cc1	0.1

C4H8N2O4S:

isomer	enthalpy above the lowest of these (kcal/mol)
CC(=O)NC(=O)NS(C)(=O)=O	0.0
C[S@@](=O)[C@H](NC(N)=O)C(=O)O	5.2
COC(=O)NC(=O)N[S@@](C)=O	12.0
NC(=O)CS(=O)(=O)NCC=O	23.3
NC(=O)CNS(=O)(=O)CC=O	24.6
CS(=O)(=O)NC(=O)N[C@@H]1CO1	39.3
CC(=O)ONC(=O)N[S@@](C)=O	54.0
CSCNC(=O)OC[N+](=O)[O-]	74.4
CSCOC(=O)[C@@H](N)[N+](=O)[O-]	84.0
CS[C@@H](N)C(=O)OC[N+](=O)[O-]	85.8
C=CCS(=O)(=O)NC[N+](=O)[O-]	104.1
C=CCNS(=O)(=O)C[N+](=O)[O-]	111.4

C9H9F2N3OS:

isomer	enthalpy above the lowest of these (kcal/mol)
FC(F)[C@@H]1CCCO[C@@H]1C#Cc1nnns1	0.0
FC(F)[C@@H]1CCCO[C@H]1C#Cc1nnns1	0.7

C15H16O:

isomer	enthalpy above the lowest of these (kcal/mol)
C=C[C@@H]1CC[C@H](C#Cc2ccccc2)OC1	0.0
C=C[C@@H]1CC[C@@H](C#Cc2ccccc2)OC1	0.7

C7H11N3S:

isomer	enthalpy above the lowest of these (kcal/mol)
CSc1cc(NN)ccc1N	0.0
C=CN(N)c1cnc(CC)s1	20.1

C12H9F3N2O:

isomer	enthalpy above the lowest of these (kcal/mol)
N#CC/C=N/C(=O)Cc1ccc(C(F)(F)F)cc1	0.0
N#CC/C=N\C(=O)Cc1ccc(C(F)(F)F)cc1	0.4